**Enthalpies of isomers of C9H13N9OS (computed, isolated molecules, 298.15 K, ±1.3 kJ/mol)**

isomer: enthalpy above the lowest of these (kJ/mol)
- C[C@H](c1cnnc(S)c1)[C@@H](O)N(N)/C=N\c1nnn[nH]1: 19
- C[C@H](c1cnnc(S)c1)[C@H](O)N(N)/C=N\c1nnn[nH]1: 13
- C[C@H](c1cnnc(S)c1)[C@@H](O)N(N)/C=N/c1nnn[nH]1: 9
- C[C@H](c1cnnc(S)c1)[C@H](O)N(N)/C=N/c1nnn[nH]1: 0